Calculated electron affinities of radicals (isolated molecules, 298.15 K, ±0.5 kcal/mol):

radical: anion; electron affinity (kcal/mol)
O=C[C]1C2C=CC=CC12: O=C[C-]1C2C=CC=CC12; 46.4
[C]#CCC1C=CC=C1: [C-]#CCC1C=CC=C1; 69.3